## Reaction energies (computed, isolated molecules, 298.15 K, ±3 kJ/mol)

reaction	heat of reaction (kJ/mol)	Gibbs energy of reaction (kJ/mol)	log10 K
O=C(O)c1ncc(CO)cn1 → OCc1cncnc1 + O=C=O	-34.1	-79.5	13.9
O=C(O)c1ncc(CO)cn1 → O=Cc1cnc(C(=O)O)nc1 + [H][H]	71.9	36.9	-6.5
N#CC1CCCCC1C=O + O → NC(=O)C1CCCCC1C=O	-78.1	-30.3	5.3
N#CC1CCCCC1C=O + C#N → N#CC(O)C1CCCCC1C#N	-61.0	-15.2	2.7
C#Cc1ccc2cc(Cl)oc2c1 + ClCl → C#Cc1cc(Cl)c2cc(Cl)oc2c1 + Cl	-120.6	-118.7	20.8
C#Cc1ccc2cc(Cl)oc2c1 + O[N+](=O)[O-] → C#Cc1cc2oc(Cl)cc2cc1[N+](=O)[O-] + O	-103.6	-97.8	17.1
NC(=O)CC(=O)ON=CCc1ccccc1 + O[N+](=O)[O-] → NC(=O)CC(=O)ON=CCc1cccc([N+](=O)[O-])c1 + O	-128.5	-116.7	20.5
NC(=O)CC(=O)ON=CCc1ccccc1 + ClCl → NC(=O)CC(=O)ON=CCc1ccccc1Cl + Cl	-123.7	-120.0	21.0
NCc1c(NC(=O)c2cccnc2)ccc2ccc(Cl)nc12 + C → CN + Cc1c(NC(=O)c2cccnc2)ccc2ccc(Cl)nc12	37.4	26.0	-4.6
NCc1c(NC(=O)c2cccnc2)ccc2ccc(Cl)nc12 + ClCl → NCc1c(NC(=O)c2cccnc2)c(Cl)cc2ccc(Cl)nc12 + Cl	-104.6	-101.4	17.8
ONC1CCC2CNc3ccccc3C21 + ClCl → ONC1CCC2CNc3ccc(Cl)cc3C21 + Cl	-123.7	-121.3	21.3
ONC1CCC2CNc3ccccc3C21 + ClCl → ONC1CCC2CNc3cc(Cl)ccc3C21 + Cl	-123.6	-121.1	21.2
COc1ncccc1CN + ClCl → COc1nc(Cl)ccc1CN + Cl	-128.3	-126.5	22.2
COc1ncccc1CN + ClCl → COc1ncccc1C(N)Cl + Cl	-139.5	-136.4	23.9
CC(C)(C)C1CCC(N)C1 + C → CC + CC(C)C1CCC(N)C1	17.0	10.0	-1.8
CC(C)(C)C1CCC(N)C1 + ClCl → CC(C)(C)C1(Cl)CCC(N)C1 + Cl	-134.7	-131.1	23.0